Bond dissociation enthalpy by substituent (computed, gas phase, 298.15 K, ±0.02 eV)

substituent,molecule,product,bond dissociation enthalpy (eV)
2-furyl,CC(C)(C)C(O)(O)Cc1ccco1,CC(C)(C)C(O)(O)[CH]c1ccco1 + [H],3.796
4-aminophenyl,CC(C)(C)C(O)(O)Cc1ccc(N)cc1,CC(C)(C)C(O)(O)[CH]c1ccc(N)cc1 + [H],3.919
4-pyridyl,CC(C)(C)C(O)(O)Cc1ccncc1,CC(C)(C)C(O)(O)[CH]c1ccncc1 + [H],3.980
methylthio,CSCC(O)(O)C(C)(C)C,CS[CH]C(O)(O)C(C)(C)C + [H],4.133
H,CC(C)(C)C(C)(O)O,[CH2]C(O)(O)C(C)(C)C + [H],4.447